Calculated molecules in contact (isolated molecules, best geometry found, against the relaxed molecules far apart, ±0.1 kcal/mol)

pair	interaction energy (kcal/mol)	closest contact
NC(CO)CO with c1cnc[nH]1	-11.6	H···N 1.82 Å